Computed enthalpies of isomers (isolated molecules, 298.15 K):

C8H7F3N2O3 (±1.1 kJ/mol):

isomer,enthalpy above the lowest of these (kJ/mol)
O=[N+]([O-])[C@H]1Cc2nocc2C[C@H]1C(F)(F)F,3.0
O=[N+]([O-])[C@H]1Cc2nocc2C[C@@H]1C(F)(F)F,0.0

C6H11N3 (±1.7 kJ/mol):

isomer,enthalpy above the lowest of these (kJ/mol)
CN(C)N1C=CNC=C1,114.5
[N-]=[N+]=NC1CCCCC1,0.0

C8H9NO3 (±0.9 kJ/mol):

isomer,enthalpy above the lowest of these (kJ/mol)
C=C(CO/C=C\C#N)OC(C)=O,3.6
C=C(CO/C=C/C#N)OC(C)=O,0.0

C5H5NO (±1.4 kJ/mol):

isomer,enthalpy above the lowest of these (kJ/mol)
C#C[C@H]1CNC1=O,226.1
C#C[C@H]1CC(=O)N1,222.6
N#CC[C@H]1CC1=O,209.9
N#C[C@H]1CCC1=O,129.0
O=c1cc[nH]cc1,39.8
2-pyridone (O=c1cccc[nH]1),0.0

C10H14ClFN2O2 (±1.1 kJ/mol):

isomer,enthalpy above the lowest of these (kJ/mol)
C#CC(=O)[C@]1(Cl)NCC[C@H]1[C@@](N)(F)CCO,14.8
C#CC(=O)[C@]1(Cl)NCC[C@H]1[C@](N)(F)CCO,13.7
C#CC(=O)[C@]1(Cl)NCC[C@@H]1[C@@](N)(F)CCO,7.0
C#CC(=O)[C@]1(Cl)NCC[C@@H]1[C@](N)(F)CCO,0.0

C8H8BF3O3 (±3 kJ/mol):

isomer,enthalpy above the lowest of these (kJ/mol)
COB(O)c1ccc(OC(F)(F)F)cc1,158.6
OB(O)[C@H](OC(F)(F)F)c1ccccc1,110.4
OB(O)OCc1ccc(C(F)(F)F)cc1,0.0

C7H11ClO (±1.7 kJ/mol):

isomer,enthalpy above the lowest of these (kJ/mol)
C#CCC[C@H](Cl)CCO,190.5
C=C[C@H](Cl)CC[C@@H]1CO1,189.5
OC/C=C/[C@H]1C[C@H]1CCl,172.8
O/C(=C\CCl)CC1CC1,146.4
C=CCC[C@H](Cl)CC=O,97.9
C=C(C)C[C@H](Cl)C(C)=O,64.8
O[C@H]1CCC=C[C@@H]1CCl,51.4
CC(=O)[C@H]1CC[C@H](Cl)C1,0.0

C17H32N2OS (±1.3 kJ/mol):

isomer,enthalpy above the lowest of these (kJ/mol)
CS[C@H]1CNC[C@H](OCCC[C@@]23CCCC[C@H]2CC3)NC1,42.3
CS[C@H]1CNC[C@H](OCCC[C@]23CCCC[C@@H]2CC3)NC1,34.3
CS[C@H]1CNC[C@@H](OCCC[C@]23CCCC[C@H]2CC3)NC1,3.9
CS[C@H]1CNC[C@H](OCCC[C@]23CCCC[C@H]2CC3)NC1,0.0